Conformers (computed, gas phase, atoms numbered as in the SMILES, hydrogens last, ±0.4 kJ/mol)

COC(=O)O/N=C/CCO[C@H]1C[C@@](Br)(SCSCN(C)C)S1:

conformer	shape	energy above the lowest (kJ/mol)
1	C1-O2-C3-O4 0°; O2-C3-O5-N6 -168°; C3-O5-N6-C7 -170°; N6-C7-C8-C9 -9°; C7-C8-C9-O10 -79°	0.0
2	C1-O2-C3-O4 0°; O2-C3-O5-N6 177°; C3-O5-N6-C7 175°; N6-C7-C8-C9 114°; C7-C8-C9-O10 59°	14.5
3	C1-O2-C3-O4 0°; O2-C3-O5-N6 -179°; C3-O5-N6-C7 -178°; N6-C7-C8-C9 3°; C7-C8-C9-O10 175°	23.9
4	C1-O2-C3-O4 0°; O2-C3-O5-N6 -180°; C3-O5-N6-C7 -178°; N6-C7-C8-C9 -111°; C7-C8-C9-O10 -168°	31.6
5	C1-O2-C3-O4 0°; O2-C3-O5-N6 179°; C3-O5-N6-C7 179°; N6-C7-C8-C9 -119°; C7-C8-C9-O10 -60°	33.6

COC(=O)O/N=C\CCO[C@H]1C[C@](Br)(SCSCN(C)C)S1:

conformer	shape	energy above the lowest (kJ/mol)
1	C1-O2-C3-O4 0°; O2-C3-O5-N6 -5°; C3-O5-N6-C7 175°; N6-C7-C8-C9 79°; C7-C8-C9-O10 60°	0.0
2	C1-O2-C3-O4 2°; O2-C3-O5-N6 -168°; C3-O5-N6-C7 -83°; N6-C7-C8-C9 119°; C7-C8-C9-O10 -168°	4.9
3	C1-O2-C3-O4 -1°; O2-C3-O5-N6 178°; C3-O5-N6-C7 175°; N6-C7-C8-C9 80°; C7-C8-C9-O10 62°	7.9
4	C1-O2-C3-O4 -4°; O2-C3-O5-N6 169°; C3-O5-N6-C7 163°; N6-C7-C8-C9 -82°; C7-C8-C9-O10 177°	8.4
5	C1-O2-C3-O4 4°; O2-C3-O5-N6 -2°; C3-O5-N6-C7 150°; N6-C7-C8-C9 -64°; C7-C8-C9-O10 -51°	11.0

COC(=O)O/N=C\CCO[C@H]1C[C@@](Br)(SCSCN(C)C)S1:

conformer	shape	energy above the lowest (kJ/mol)
1	C1-O2-C3-O4 2°; O2-C3-O5-N6 180°; C3-O5-N6-C7 -174°; N6-C7-C8-C9 141°; C7-C8-C9-O10 -56°	0.0
2	C1-O2-C3-O4 0°; O2-C3-O5-N6 178°; C3-O5-N6-C7 175°; N6-C7-C8-C9 83°; C7-C8-C9-O10 -176°	16.7
3	C1-O2-C3-O4 0°; O2-C3-O5-N6 -180°; C3-O5-N6-C7 180°; N6-C7-C8-C9 171°; C7-C8-C9-O10 55°	23.5
4	C1-O2-C3-O4 -180°; O2-C3-O5-N6 -180°; C3-O5-N6-C7 -180°; N6-C7-C8-C9 -178°; C7-C8-C9-O10 -63°	27.7
5	C1-O2-C3-O4 0°; O2-C3-O5-N6 179°; C3-O5-N6-C7 179°; N6-C7-C8-C9 -178°; C7-C8-C9-O10 -61°	33.5